Computed bond lengths and angles (gas phase, atoms numbered as in the SMILES, hydrogens last)

CO[C@@]1(O)CC[C@@](F)(OCc2ccnc(CCO)c2)C[C@@H](Br)N1:

bond: length (Å)
- C1-O2: 1.423
- O2-C3: 1.394
- C3-O4: 1.399
- C3-C5: 1.521
- C5-C6: 1.521
- C6-C7: 1.517
- C7-F8: 1.404
- C7-O9: 1.387
- O9-C10: 1.420
- C10-C11: 1.502
- C11:C12: 1.391
- C12:C13: 1.386
- C13:N14: 1.335
- N14:C15: 1.341
- C15-C16: 1.505
- C16-C17: 1.525
- C17-O18: 1.411
- C15:C19: 1.395
- C7-C20: 1.522
- C20-C21: 1.516
- C21-Br22: 2.032
- C21-N23: 1.407
- N23-C3: 1.454
- C19:C11: 1.388
- C1-H24: 1.090
- C1-H25: 1.085
- C1-H26: 1.090
- O4-H27: 0.962
- C5-H28: 1.089
- C5-H29: 1.089
- C6-H30: 1.089
- C6-H31: 1.090
- C10-H32: 1.093
- C10-H33: 1.092
- C12-H34: 1.082
- C13-H35: 1.082
- C16-H36: 1.091
- C16-H37: 1.093
- C17-H38: 1.089
- C17-H39: 1.096
- O18-H40: 0.967
- C19-H41: 1.080
- C20-H42: 1.086
- C20-H43: 1.088
- C21-H44: 1.083
- N23-H45: 1.006

angle: value (degrees)
- C1-O2-C3: 115.2
- O2-C3-O4: 113.3
- O2-C3-C5: 107.2
- O2-C3-N23: 110.3
- O4-C3-C5: 105.5
- O4-C3-N23: 105.9
- C5-C3-N23: 114.7
- C3-C5-C6: 115.4
- C5-C6-C7: 115.6
- C6-C7-F8: 107.6
- C6-C7-O9: 112.9
- C6-C7-C20: 115.2
- F8-C7-O9: 107.9
- F8-C7-C20: 108.4

CO[C@@]1(O)CC[C@@](F)(OCc2ccnc(CCO)c2)C[C@H](Br)N1:

bond: length (Å)
- C1-O2: 1.420
- O2-C3: 1.398
- C3-O4: 1.398
- C3-C5: 1.524
- C5-C6: 1.525
- C6-C7: 1.526
- C7-F8: 1.398
- C7-O9: 1.391
- O9-C10: 1.430
- C10-C11: 1.504
- C11:C12: 1.388
- C12:C13: 1.389
- C13:N14: 1.333
- N14:C15: 1.344
- C15-C16: 1.504
- C16-C17: 1.525
- C17-O18: 1.411
- C15:C19: 1.392
- C7-C20: 1.523
- C20-C21: 1.517
- C21-Br22: 1.977
- C21-N23: 1.427
- N23-C3: 1.456
- C19:C11: 1.391
- C1-H24: 1.085
- C1-H25: 1.090
- C1-H26: 1.091
- O4-H27: 0.963
- C5-H28: 1.089
- C5-H29: 1.087
- C6-H30: 1.090
- C6-H31: 1.091
- C10-H32: 1.089
- C10-H33: 1.089
- C12-H34: 1.082
- C13-H35: 1.082
- C16-H36: 1.091
- C16-H37: 1.093
- C17-H38: 1.096
- C17-H39: 1.089
- O18-H40: 0.966
- C19-H41: 1.082
- C20-H42: 1.088
- C20-H43: 1.091
- C21-H44: 1.086
- N23-H45: 1.011

angle: value (degrees)
- C1-O2-C3: 115.3
- O2-C3-O4: 113.5
- O2-C3-C5: 104.9
- O2-C3-N23: 109.4
- O4-C3-C5: 107.7
- O4-C3-N23: 106.4
- C5-C3-N23: 115.2
- C3-C5-C6: 114.5
- C5-C6-C7: 114.5
- C6-C7-F8: 105.7
- C6-C7-O9: 114.0
- C6-C7-C20: 116.9
- F8-C7-O9: 107.9
- F8-C7-C20: 105.9

CO[C@@]1(O)CC[C@](F)(OCc2ccnc(CCO)c2)C[C@@H](Br)N1:

bond: length (Å)
- C1-O2: 1.421
- O2-C3: 1.400
- C3-O4: 1.398
- C3-C5: 1.526
- C5-C6: 1.522
- C6-C7: 1.517
- C7-F8: 1.400
- C7-O9: 1.390
- O9-C10: 1.424
- C10-C11: 1.506
- C11:C12: 1.391
- C12:C13: 1.386
- C13:N14: 1.335
- N14:C15: 1.341
- C15-C16: 1.502
- C16-C17: 1.528
- C17-O18: 1.410
- C15:C19: 1.394
- C7-C20: 1.527
- C20-C21: 1.525
- C21-Br22: 1.963
- C21-N23: 1.439
- N23-C3: 1.459
- C19:C11: 1.388
- C1-H24: 1.085
- C1-H25: 1.090
- C1-H26: 1.090
- O4-H27: 0.962
- C5-H28: 1.091
- C5-H29: 1.089
- C6-H30: 1.089
- C6-H31: 1.088
- C10-H32: 1.090
- C10-H33: 1.089
- C12-H34: 1.081
- C13-H35: 1.082
- C16-H36: 1.091
- C16-H37: 1.091
- C17-H38: 1.097
- C17-H39: 1.089
- O18-H40: 0.967
- C19-H41: 1.083
- C20-H42: 1.086
- C20-H43: 1.090
- C21-H44: 1.087
- N23-H45: 1.013

angle: value (degrees)
- C1-O2-C3: 115.5
- O2-C3-O4: 113.2
- O2-C3-C5: 104.8
- O2-C3-N23: 106.7
- O4-C3-C5: 107.3
- O4-C3-N23: 107.8
- C5-C3-N23: 117.1
- C3-C5-C6: 114.3
- C5-C6-C7: 116.3
- C6-C7-F8: 108.4
- C6-C7-O9: 104.9
- C6-C7-C20: 116.2
- F8-C7-O9: 107.9
- F8-C7-C20: 104.9

CO[C@@]1(O)CC[C@](F)(OCc2ccnc(CCO)c2)C[C@H](Br)N1:

bond: length (Å)
- C1-O2: 1.418
- O2-C3: 1.407
- C3-O4: 1.402
- C3-C5: 1.547
- C5-C6: 1.523
- C6-C7: 1.519
- C7-F8: 1.398
- C7-O9: 1.390
- O9-C10: 1.422
- C10-C11: 1.507
- C11:C12: 1.390
- C12:C13: 1.387
- C13:N14: 1.334
- N14:C15: 1.342
- C15-C16: 1.504
- C16-C17: 1.526
- C17-O18: 1.411
- C15:C19: 1.393
- C7-C20: 1.525
- C20-C21: 1.512
- C21-Br22: 2.074
- C21-N23: 1.388
- N23-C3: 1.445
- C19:C11: 1.389
- C1-H24: 1.091
- C1-H25: 1.085
- C1-H26: 1.088
- O4-H27: 0.965
- C5-H28: 1.088
- C5-H29: 1.089
- C6-H30: 1.089
- C6-H31: 1.087
- C10-H32: 1.091
- C10-H33: 1.090
- C12-H34: 1.082
- C13-H35: 1.082
- C16-H36: 1.091
- C16-H37: 1.092
- C17-H38: 1.096
- C17-H39: 1.089
- O18-H40: 0.967
- C19-H41: 1.081
- C20-H42: 1.088
- C20-H43: 1.087
- C21-H44: 1.083
- N23-H45: 1.008

angle: value (degrees)
- C1-O2-C3: 115.3
- O2-C3-O4: 111.5
- O2-C3-C5: 112.6
- O2-C3-N23: 101.2
- O4-C3-C5: 106.6
- O4-C3-N23: 113.3
- C5-C3-N23: 111.9
- C3-C5-C6: 113.9
- C5-C6-C7: 113.5
- C6-C7-F8: 108.0
- C6-C7-O9: 106.1
- C6-C7-C20: 115.4
- F8-C7-O9: 108.0
- F8-C7-C20: 106.8

OCC/C=C(/CCl)C1CC1:

bond: length (Å)
- O1-C2: 1.415
- C2-C3: 1.528
- C3-C4: 1.495
- C4=C5: 1.341
- C5-C6: 1.494
- C6-Cl7: 1.802
- C5-C8: 1.492
- C8-C9: 1.506
- C9-C10: 1.503
- C10-C8: 1.503
- O1-H11: 0.961
- C2-H12: 1.088
- C2-H13: 1.095
- C3-H14: 1.093
- C3-H15: 1.088
- C4-H16: 1.087
- C6-H17: 1.086
- C6-H18: 1.085
- C8-H19: 1.082
- C9-H20: 1.080
- C9-H21: 1.079
- C10-H22: 1.079
- C10-H23: 1.080

angle: value (degrees)
- O1-C2-C3: 112.1
- C2-C3-C4: 109.8
- C3-C4-C5: 126.4
- C4-C5-C6: 119.1
- C4-C5-C8: 124.5
- C6-C5-C8: 116.3
- C5-C6-Cl7: 110.0
- C5-C8-C9: 119.3
- C5-C8-C10: 121.2
- C9-C8-C10: 59.9
- C8-C9-C10: 59.9
- C9-C10-C8: 60.1

N#Cc1ccc(C(=O)CC(=O)CO)cc1:

bond: length (Å)
- N1#C2: 1.158
- C2-C3: 1.435
- C3:C4: 1.399
- C4:C5: 1.383
- C5:C6: 1.397
- C6-C7: 1.492
- C7=O8: 1.212
- C7-C9: 1.525
- C9-C10: 1.515
- C10=O11: 1.212
- C10-C12: 1.506
- C12-O13: 1.395
- C6:C14: 1.395
- C14:C15: 1.388
- C15:C3: 1.394
- C4-H16: 1.080
- C5-H17: 1.080
- C9-H18: 1.088
- C9-H19: 1.087
- C12-H20: 1.097
- C12-H21: 1.095
- O13-H22: 0.965
- C14-H23: 1.080
- C15-H24: 1.080

angle: value (degrees)
- N1-C2-C3: 179.8
- C2-C3-C4: 119.7
- C2-C3-C15: 119.7
- C4-C3-C15: 120.6
- C3-C4-C5: 119.5
- C4-C5-C6: 120.3
- C5-C6-C7: 117.7
- C5-C6-C14: 120.0
- C7-C6-C14: 122.2
- C6-C7-O8: 121.2
- C6-C7-C9: 119.1
- O8-C7-C9: 119.7
- C7-C9-C10: 109.7
- C9-C10-O11: 122.5